Enthalpies of isomers, computed (gas phase, 298.15 K)

C12H19F3N2S (±0.8 kcal/mol)

isomer	ΔH relative to the lowest isomer listed (kcal/mol)
CSC[C@@H](C)C[C@@](C)(CC(F)(F)F)n1ccnc1	0.0
CC(C)(C)CC(C)(C)Cc1snnc1C(F)(F)F	17.2
NC[C@@H]1C[C@H]2[C@@H](F)[C@@H]3S[C@@H]3[C@H](C(F)F)[C@H]2C[C@@H]1N	13.6

C14H15ClFN3O2S (±0.3 kcal/mol)

isomer	ΔH relative to the lowest isomer listed (kcal/mol)
C=C[C@@H]1[C@@H](F)c2cocc2C[C@@H]1[C@](C)(NO)c1nnc(Cl)s1	0.5
C=C[C@@H]1[C@H](F)c2cocc2C[C@H]1[C@@](C)(NO)c1nnc(Cl)s1	2.2
C=C[C@@H]1[C@@H](F)c2cocc2C[C@@H]1[C@@](C)(NO)c1nnc(Cl)s1	0.0
C=C[C@@H]1[C@H](F)c2cocc2C[C@@H]1[C@](C)(NO)c1nnc(Cl)s1	2.3

C9H18N2O2S2 (±0.2 kcal/mol)

isomer	ΔH relative to the lowest isomer listed (kcal/mol)
NS(=O)(=O)[C@@]12CCSCC[C@@H]1CCCN2	0.0
NS(=O)(=O)[C@@]12CCSCC[C@H]1CCCN2	0.7

C13H13NO2 (±0.7 kcal/mol)

isomer	ΔH relative to the lowest isomer listed (kcal/mol)
C=CCCC=C=Cc1ccc([N+](=O)[O-])cc1	101.8
N#CC[C@@H]1CC[C@@H](Oc2ccccc2)C1=O	9.0
CC#CC[C@@H](O)[C@H](O)c1ccc(C#N)cc1	34.4
O=[N+]([O-])c1ccc(C#CCC2CCC2)cc1	106.9
CC(=O)Oc1cc2cccc(C3CC3)c2[nH]1	3.1
COC(=O)c1cc2cccc(C3CC3)c2[nH]1	0.0

C11H15N (±0.5 kcal/mol)

isomer	ΔH relative to the lowest isomer listed (kcal/mol)
CC/C=N/Cc1ccc(C)cc1	5.4
CC(C)/C=N/Cc1ccccc1	6.5
CN(C)/C=C/Cc1ccccc1	17.1
CC(C)(C)/C=C/c1ccncc1	4.8
CC(C)/C=C/c1ccc(N)cc1	0.0

C14H19NO3S2 (±0.9 kcal/mol)

isomer	ΔH relative to the lowest isomer listed (kcal/mol)
O=S(=O)(Nc1ccccc1)[C@@H]1OCC[C@@H]2CCSC[C@H]21	0.0
O=C(Oc1ccsn1)[C@@H]1CCC[C@@H]2CCOC[C@H]2SC1	4.8

C14H16F3P (±0.3 kcal/mol)

isomer	ΔH relative to the lowest isomer listed (kcal/mol)
CP(C)/C(=C/c1ccc(C(F)(F)F)cc1)C1CC1	0.0
CP(C)/C(=C\c1ccc(C(F)(F)F)cc1)C1CC1	1.1

C6H7BrF2O (±0.5 kcal/mol)

isomer	ΔH relative to the lowest isomer listed (kcal/mol)
C=C(CO/C=C\Br)C(F)F	0.0
C=C[C@@H](O/C=C\Br)C(F)F	0.3